Geometry of COc1ncnnc1/N=C\[C@H]1CC[C@H]1C#Cc1cc[nH]c1, C15H15N5O, calculated (isolated molecules, Å, at the energy minimum)

Rotational constants (GHz): 0.447, 0.281, 0.219

36
COc1ncnnc1/N=C\[C@H]1CC[C@H]1C#Cc1cc[nH]c1
C -0.021 -0.604 1.972
C -0.945 -1.410 1.239
N 1.143 -1.079 2.325
H 0.066 2.364 3.169
H 1.870 4.756 0.683
N 2.933 2.913 0.498
N 0.557 -3.150 1.288
H -0.163 3.337 -0.426
H -2.611 0.043 -2.694
C 0.637 0.566 -0.958
C -2.149 -1.684 -1.441
N -0.651 -2.652 0.934
C -1.149 -1.451 -3.327
H -0.620 -0.742 -3.957
H 1.469 1.539 2.433
N -2.204 -0.892 0.948
C 1.839 3.729 0.368
H 2.329 -2.777 2.209
H 3.820 3.194 0.869
O -0.390 0.631 2.268
H 0.785 0.926 3.954
H -0.059 -2.473 -1.634
H -1.178 -2.426 -3.809
C 0.046 -0.405 -1.376
C -2.535 -1.040 -2.792
C -2.713 -1.054 -0.209
C 1.371 -2.355 1.942
H -3.416 -1.422 -3.301
H -3.727 -0.670 -0.327
H 3.366 0.870 0.036
H -2.425 -2.741 -1.436
C 2.645 1.667 0.022
C 0.556 1.410 3.008
C 1.338 1.677 -0.421
C -0.647 -1.587 -1.861
C 0.830 2.993 -0.197